Conformers, computed (isolated molecules, atoms numbered as in the SMILES, hydrogens last, machine-learned potential, ±0.004 eV)

COCSc1ccnn1/C(C#CCN)=N\O

| conformer | shape | energy above the lowest (eV) |
| --- | --- | --- |
| 1 | C1-O2-C3-S4 78°; O2-C3-S4-C5 72°; C3-S4-C5-C6 100°; N8-N9-C10-C11 141°; C12-C13-N14-H26 -175°; hydrogen bond O16-H···N8 1.79 Å | 0.000 |
| 2 | C1-O2-C3-S4 71°; O2-C3-S4-C5 73°; C3-S4-C5-C6 -72°; N8-N9-C10-C11 -65°; C12-C13-N14-H26 58° | 0.013 |
| 3 | C1-O2-C3-S4 71°; O2-C3-S4-C5 72°; C3-S4-C5-C6 -72°; N8-N9-C10-C11 -64°; C12-C13-N14-H26 58° | 0.017 |
| 4 | C1-O2-C3-S4 -171°; O2-C3-S4-C5 64°; C3-S4-C5-C6 -120°; N8-N9-C10-C11 -140°; C12-C13-N14-H26 62°; hydrogen bond O16-H···N8 1.80 Å | 0.089 |

O=C(N[C@]1(O)CN(C(F)(F)F)[C@H]2SCS[C@H]21)[C@@H]1CNCN1

| conformer | shape | energy above the lowest (eV) |
| --- | --- | --- |
| 1 | O1-C2-N3-C4 3°; C2-N3-C4-O5 -180°; N3-C4-O5-H23 86°; C6-N7-C8-F9 56°; O1-C2-C17-C18 -58°; hydrogen bond N3-H···N21 2.15 Å | 0.000 |
| 2 | O1-C2-N3-C4 -1°; C2-N3-C4-O5 -58°; N3-C4-O5-H23 64°; C6-N7-C8-F9 -63°; O1-C2-C17-C18 -57°; hydrogen bond O5-H···O1 2.17 Å | 0.036 |
| 3 | O1-C2-N3-C4 1°; C2-N3-C4-O5 177°; N3-C4-O5-H23 95°; C6-N7-C8-F9 -50°; O1-C2-C17-C18 -59°; hydrogen bond N3-H···N21 2.14 Å | 0.133 |
| 4 | O1-C2-N3-C4 -7°; C2-N3-C4-O5 -177°; N3-C4-O5-H23 156°; C6-N7-C8-F9 174°; O1-C2-C17-C18 87°; hydrogen bond N21-H···O1 2.18 Å | 0.144 |

O=C(N[C@]1(O)CN(C(F)(F)F)[C@H]2SCS[C@@H]21)[C@H]1CNCN1

| conformer | shape | energy above the lowest (eV) |
| --- | --- | --- |
| 1 | O1-C2-N3-C4 8°; C2-N3-C4-O5 53°; N3-C4-O5-H23 -59°; C6-N7-C8-F9 56°; O1-C2-C17-C18 -89°; hydrogen bond O5-H···O1 2.10 Å; hydrogen bond N21-H···O1 2.18 Å | 0.000 |
| 2 | O1-C2-N3-C4 7°; C2-N3-C4-O5 -51°; N3-C4-O5-H23 51°; C6-N7-C8-F9 -59°; O1-C2-C17-C18 -87°; hydrogen bond O5-H···O1 1.94 Å; hydrogen bond N21-H···O1 2.19 Å | 0.011 |
| 3 | O1-C2-N3-C4 6°; C2-N3-C4-O5 -52°; N3-C4-O5-H23 52°; C6-N7-C8-F9 60°; O1-C2-C17-C18 -102°; hydrogen bond O5-H···O1 1.96 Å | 0.084 |
| 4 | O1-C2-N3-C4 6°; C2-N3-C4-O5 -52°; N3-C4-O5-H23 51°; C6-N7-C8-F9 -59°; O1-C2-C17-C18 -101°; hydrogen bond O5-H···O1 1.96 Å | 0.085 |
| 5 | O1-C2-N3-C4 4°; C2-N3-C4-O5 -51°; N3-C4-O5-H23 53°; C6-N7-C8-F9 -179°; O1-C2-C17-C18 22°; hydrogen bond O5-H···O1 1.96 Å | 0.117 |